## Bond dissociation enthalpy by substituent, calculated (isolated molecules, 298.15 K, machine-learned potential, ±2 kJ/mol)

substituent: molecule | product | bond dissociation enthalpy (kJ/mol)
- methoxycarbonyl: COC(=O)COC(=O)C(O)C#N | COC(=O)C[O] + N#CC(O)[C]=O | 437.8
- H: COC(=O)C(O)C#N | C[O] + N#CC(O)[C]=O | 432.9
- dimethylamino: CN(C)COC(=O)C(O)C#N | CN(C)C[O] + N#CC(O)[C]=O | 435.3
- cyano: N#CCOC(=O)C(O)C#N | N#CC[O] + N#CC(O)[C]=O | 423.2
- nitro: N#CC(O)C(=O)OC[N+](=O)[O-] | N#CC(O)[C]=O + [O]C[N+](=O)[O-] | 416.4
- carbamoyl: N#CC(O)C(=O)OCC(N)=O | N#CC(O)[C]=O + NC(=O)C[O] | 424.8
- ethyl: CCCOC(=O)C(O)C#N | CCC[O] + N#CC(O)[C]=O | 435.6
- chloro: N#CC(O)C(=O)OCCl | N#CC(O)[C]=O + [O]CCl | 410.4
- bromo: N#CC(O)C(=O)OCBr | N#CC(O)[C]=O + [O]CBr | 409.9
- phenyl: N#CC(O)C(=O)OCc1ccccc1 | N#CC(O)[C]=O + [O]Cc1ccccc1 | 433.7
- acetoxy: CC(=O)OCOC(=O)C(O)C#N | CC(=O)OC[O] + N#CC(O)[C]=O | 413.0
- hydroxy: N#CC(O)C(=O)OCO | N#CC(O)[C]=O + [O]CO | 424.1
- cyclopropyl: N#CC(O)C(=O)OCC1CC1 | N#CC(O)[C]=O + [O]CC1CC1 | 434.0
- methyl: CCOC(=O)C(O)C#N | CC[O] + N#CC(O)[C]=O | 434.5
- acetyl: CC(=O)COC(=O)C(O)C#N | CC(=O)C[O] + N#CC(O)[C]=O | 427.5
- hydroxymethyl: N#CC(O)C(=O)OCCO | N#CC(O)[C]=O + [O]CCO | 431.8
- benzyl: N#CC(O)C(=O)OCCc1ccccc1 | N#CC(O)[C]=O + [O]CCc1ccccc1 | 436.3
- ethynyl: C#CCOC(=O)C(O)C#N | C#CC[O] + N#CC(O)[C]=O | 429.1
- aminomethyl: N#CC(O)C(=O)OCCN | N#CC(O)[C]=O + NCC[O] | 433.4
- vinyl: C=CCOC(=O)C(O)C#N | C=CC[O] + N#CC(O)[C]=O | 432.8

- amino: COC(=O)c1coc(N)n1 | COC(=O)c1[c]oc(N)n1 + [H] | 514.2
- methyl: COC(=O)c1coc(C)n1 | COC(=O)c1[c]oc(C)n1 + [H] | 511.4
- isopropyl: COC(=O)c1coc(C(C)C)n1 | COC(=O)c1[c]oc(C(C)C)n1 + [H] | 510.6
- methoxycarbonyl: COC(=O)c1coc(C(=O)OC)n1 | COC(=O)c1[c]oc(C(=O)OC)n1 + [H] | 513.7
- carboxy: COC(=O)c1coc(C(=O)O)n1 | COC(=O)c1[c]oc(C(=O)O)n1 + [H] | 515.3
- cyano: COC(=O)c1coc(C#N)n1 | COC(=O)c1[c]oc(C#N)n1 + [H] | 515.8
- acetamido: COC(=O)c1coc(NC(C)=O)n1 | COC(=O)c1[c]oc(NC(C)=O)n1 + [H] | 515.7
- vinyl: C=Cc1nc(C(=O)OC)co1 | C=Cc1nc(C(=O)OC)[c]o1 + [H] | 511.7
- ethyl: CCc1nc(C(=O)OC)co1 | CCc1nc(C(=O)OC)[c]o1 + [H] | 509.7
- cyclopropyl: COC(=O)c1coc(C2CC2)n1 | COC(=O)c1[c]oc(C2CC2)n1 + [H] | 512.0
- carbamoyl: COC(=O)c1coc(C(N)=O)n1 | COC(=O)c1[c]oc(C(N)=O)n1 + [H] | 513.4
- methylthio: COC(=O)c1coc(SC)n1 | COC(=O)c1[c]oc(SC)n1 + [H] | 512.9
- dimethylamino: COC(=O)c1coc(N(C)C)n1 | COC(=O)c1[c]oc(N(C)C)n1 + [H] | 512.4
- H: COC(=O)c1cocn1 | COC(=O)c1[c]ocn1 + [H] | 513.0
- methoxy: COC(=O)c1coc(OC)n1 | COC(=O)c1[c]oc(OC)n1 + [H] | 513.9
- aminomethyl: COC(=O)c1coc(CN)n1 | COC(=O)c1[c]oc(CN)n1 + [H] | 510.4
- nitro: COC(=O)c1coc([N+](=O)[O-])n1 | COC(=O)c1[c]oc([N+](=O)[O-])n1 + [H] | 516.5
- hydroxy: COC(=O)c1coc(O)n1 | COC(=O)c1[c]oc(O)n1 + [H] | 515.3
- hydroxymethyl: COC(=O)c1coc(CO)n1 | COC(=O)c1[c]oc(CO)n1 + [H] | 513.7
- trifluoromethyl: COC(=O)c1coc(C(F)(F)F)n1 | COC(=O)c1[c]oc(C(F)(F)F)n1 + [H] | 515.7